# Acidities of O=Cc1ccc(C(=O)O)nn1, calculated (gas phase, 298.15 K, from a machine-learned potential, ±0.5 kcal/mol)

| ion formed | atom | deprotonation enthalpy (kcal/mol) |
| --- | --- | --- |
| O=Cc1ccc(C(=O)[O-])nn1 | O | 332.6 |